Calculated conformers (gas phase, atoms numbered as in the SMILES, hydrogens last, machine-learned potential, ±0.4 kJ/mol)

COc1ccc2nnc(C(C)(C)C)cc2c1C(F)(F)F

conformer	shape	energy above the lowest (kJ/mol)
1	C1-O2-C3-C4 -1°; N8-C9-C10-C11 -179°; C15-C16-C17-F18 58°	0.0
2	C1-O2-C3-C4 0°; N8-C9-C10-C11 0°; C15-C16-C17-F18 59°	5.6
3	C1-O2-C3-C4 0°; N8-C9-C10-C11 -125°; C15-C16-C17-F18 1°	7.1

COc1ccc2nncnc2c1NO

conformer	shape	energy above the lowest (kJ/mol)
1	C1-O2-C3-C4 6°; C11-C12-N13-O14 -56°; C12-N13-O14-H22 81°; hydrogen bond O14-H···N10 2.18 Å	0.0
2	C1-O2-C3-C4 -1°; C11-C12-N13-O14 -122°; C12-N13-O14-H22 -102°; hydrogen bond N13-H···N10 2.28 Å	0.9
3	C1-O2-C3-C4 -100°; C11-C12-N13-O14 -119°; C12-N13-O14-H22 -90°	10.5
4	C1-O2-C3-C4 120°; C11-C12-N13-O14 119°; C12-N13-O14-H22 113°; hydrogen bond N13-H···N10 2.24 Å	10.8